# Tautomeric equilibria (calculated, gas phase, 298.15 K, ±2 kJ/mol)

{"tautomer_a": "CSCC(=O)NCC(C)=O", "tautomer_b": "C=C(O)CNC(O)=CSC", "delta_h_a_to_b_kj_per_mol": 133.1, "delta_g_a_to_b_kj_per_mol": 136.6}
{"tautomer_a": "CSCC(=O)NCC(C)=O", "tautomer_b": "CSC=C(O)NCC(C)=O", "delta_h_a_to_b_kj_per_mol": 89.2, "delta_g_a_to_b_kj_per_mol": 88.3}
{"tautomer_a": "CSCC(=O)NCC(C)=O", "tautomer_b": "CSCC(O)=NC=C(C)O", "delta_h_a_to_b_kj_per_mol": 83.6, "delta_g_a_to_b_kj_per_mol": 83.8}
{"tautomer_a": "CSCC(=O)NCC(C)=O", "tautomer_b": "CSCC(=O)NC=C(C)O", "delta_h_a_to_b_kj_per_mol": 26.9, "delta_g_a_to_b_kj_per_mol": 31.2}
{"tautomer_a": "O=Cc1ccc2nc(Cc3ccccc3)[nH]c2c1", "tautomer_b": "O=Cc1ccc2c(c1)NC(=Cc1ccccc1)N2", "delta_h_a_to_b_kj_per_mol": 65.5, "delta_g_a_to_b_kj_per_mol": 63.8}
{"tautomer_a": "O=Cc1ccc2nc(Cc3ccccc3)[nH]c2c1", "tautomer_b": "OC=c1ccc2nc(=Cc3ccccc3)[nH]c2c1", "delta_h_a_to_b_kj_per_mol": 136.5, "delta_g_a_to_b_kj_per_mol": 135.8}
{"tautomer_a": "O=Cc1ccc2nc(Cc3ccccc3)[nH]c2c1", "tautomer_b": "OC=c1ccc2c(c1)N=C(Cc1ccccc1)N=2", "delta_h_a_to_b_kj_per_mol": 129.6, "delta_g_a_to_b_kj_per_mol": 129.9}
{"tautomer_a": "O=Cc1ccc2nc(Cc3ccccc3)[nH]c2c1", "tautomer_b": "O=Cc1ccc2[nH]c(Cc3ccccc3)nc2c1", "delta_h_a_to_b_kj_per_mol": 0.3, "delta_g_a_to_b_kj_per_mol": 0.4}
{"tautomer_a": "CC#Cc1ncccc1S", "tautomer_b": "CC#CC1=NC=CCC1=S", "delta_h_a_to_b_kj_per_mol": 127.0, "delta_g_a_to_b_kj_per_mol": 125.9}
{"tautomer_a": "CCC1CCC(C(=O)OC)C1", "tautomer_b": "CCC1CCC(=C(O)OC)C1", "delta_h_a_to_b_kj_per_mol": 111.7, "delta_g_a_to_b_kj_per_mol": 109.1}